## Calculated conformers of CO[C@@H](N)C(=O)NCNC(C)=O (gas phase, atoms numbered as in the SMILES, hydrogens last, ±0.4 kJ/mol)

conformer  shape                                                                                                                       energy above the lowest (kJ/mol)
1          C1-O2-C3-N4 -52°; O2-C3-N4-H17 143°; O2-C3-C5-O6 -147°; C3-C5-N7-C8 -174°; C5-N7-C8-N9 69°; hydrogen bond N4-H···O6 2.16 Å  0.00
2          C1-O2-C3-N4 63°; O2-C3-N4-H17 121°; O2-C3-C5-O6 -145°; C3-C5-N7-C8 -174°; C5-N7-C8-N9 70°; hydrogen bond N4-H···O6 2.19 Å   2.04
3          C1-O2-C3-N4 68°; O2-C3-N4-H17 70°; O2-C3-C5-O6 179°; C3-C5-N7-C8 177°; C5-N7-C8-N9 -69°                                     2.18
4          C1-O2-C3-N4 158°; O2-C3-N4-H17 -65°; O2-C3-C5-O6 28°; C3-C5-N7-C8 178°; C5-N7-C8-N9 -67°                                    5.78
5          C1-O2-C3-N4 156°; O2-C3-N4-H17 -66°; O2-C3-C5-O6 44°; C3-C5-N7-C8 -174°; C5-N7-C8-N9 68°                                    7.32